# Conformers (calculated, isolated molecules, atoms numbered as in the SMILES, hydrogens last, ±0.4 kJ/mol)

## C[Si](C)(C)c1cocc1C(N)=O

conformer: shape | ΔE (kJ/mol)
1: C1-Si2-C5-C6 112°; C8-C9-C10-N11 14°; C9-C10-N11-H24 172° | 0.0
2: C1-Si2-C5-C6 116°; C8-C9-C10-N11 -159°; C9-C10-N11-H24 170° | 10.6

## C[Si](C)(C)c1csnc1Oc1ncccn1

1: C1-Si2-C5-C6 125°; N8-C9-O10-C11 -84°; C9-O10-C11-N12 -3° | 0.0
2: C1-Si2-C5-C6 2°; N8-C9-O10-C11 -86°; C9-O10-C11-N12 179° | 0.0
3: C1-Si2-C5-C6 116°; N8-C9-O10-C11 80°; C9-O10-C11-N12 -174° | 0.1

## C[Si](C)(C)c1csnn1

1: C1-Si2-C5-C6 -1° | 0.0
2: C1-Si2-C5-C6 -180° | 3.8